Calculated vibrations (isolated molecules, harmonic)

Cc1nc(C(=O)O)oc1C(=O)OC(=O)CS(N)(=O)=O, C8H8N2O8S:

Harmonic vibrations (cm^-1): 16, 26, 45, 65, 84, 87, 104, 108, 110, 150, 169, 202, 207, 238, 262, 292, 311, 314, 348, 384, 427, 442, 463, 491, 518, 580, 604, 616, 619, 631, 663, 668, 688, 746, 778, 792, 801, 861, 871, 910, 949, 1006, 1017, 1070, 1071, 1099, 1119, 1171, 1184, 1212, 1241, 1273, 1278, 1324, 1369, 1420, 1424, 1443, 1459, 1488, 1494, 1576, 1591, 1649, 1804, 1844, 1880, 3058, 3101, 3127, 3168, 3176, 3519, 3639, 3714
Zero-point energy: 113.9 kcal/mol
Entropy at 298.15 K (vibrations below 60 cm^-1 counted as 60): 586.8 J/(mol K)
Rotational constants (GHz): 0.468, 0.284, 0.187

Cc1nc(C(=O)OCc2cc(C(F)(F)F)ccc2NN)ns1, C12H11F3N4O2S:

Harmonic vibrations (cm^-1): 9, 16, 19, 28, 47, 51, 77, 105, 131, 141, 158, 165, 212, 233, 248, 270, 281, 290, 314, 321, 361, 394, 414, 419, 452, 483, 520, 539, 552, 587, 598, 608, 628, 657, 676, 688, 693, 753, 770, 784, 815, 819, 858, 860, 906, 929, 943, 974, 986, 997, 1026, 1036, 1044, 1101, 1120, 1167, 1173, 1198, 1202, 1211, 1211, 1280, 1311, 1320, 1334, 1363, 1365, 1380, 1402, 1416, 1455, 1467, 1483, 1492, 1496, 1528, 1534, 1563, 1641, 1670, 1692, 1813, 3058, 3084, 3139, 3148, 3149, 3200, 3200, 3236, 3476, 3548, 3587
Zero-point energy: 147.4 kcal/mol
Entropy at 298.15 K (vibrations below 60 cm^-1 counted as 60): 625.4 J/(mol K)
Rotational constants (GHz): 0.458, 0.124, 0.111

Cc1nc(C(=O)Oc2ncnc3ccncc23)ns1, C11H7N5O2S:

Harmonic vibrations (cm^-1): 24, 32, 42, 58, 84, 107, 157, 176, 186, 224, 267, 274, 313, 370, 410, 440, 474, 487, 521, 541, 549, 594, 612, 629, 667, 686, 710, 716, 779, 820, 833, 841, 850, 857, 923, 948, 959, 993, 1006, 1025, 1042, 1046, 1098, 1123, 1160, 1216, 1228, 1269, 1313, 1324, 1352, 1403, 1414, 1418, 1430, 1460, 1469, 1484, 1495, 1525, 1539, 1612, 1616, 1668, 1862, 3057, 3136, 3149, 3186, 3189, 3195, 3220
Zero-point energy: 111.3 kcal/mol
Entropy at 298.15 K (vibrations below 60 cm^-1 counted as 60): 526.5 J/(mol K)
Rotational constants (GHz): 0.641, 0.238, 0.217